Enthalpies of homolysis of CCc1cnc(O)nc1, computed (gas phase, 298.15 K, ±0.02 eV)

bond,radicals formed,enthalpy of homolysis (eV)
C-C,methyl radical ([CH3]) + [CH2]c1cnc(O)nc1,3.402
C-H,C[CH]c1cnc(O)nc1 + hydrogen atom ([H]),3.829
O-H,CCc1cnc([O])nc1 + hydrogen atom ([H]),4.390
C-H,[CH2]Cc1cnc(O)nc1 + hydrogen atom ([H]),4.417
C-C,ethyl radical ([CH2]C) + Oc1nc[c]cn1,4.573
C-H,CCc1[c]nc(O)nc1 + hydrogen atom ([H]),4.640
C-O,CCc1cn[c]nc1 + hydroxyl radical ([OH]),5.102